# Calculated conformers (gas phase, atoms numbered as in the SMILES, hydrogens last, machine-learned potential, ±0.4 kJ/mol)

## CC(=O)Oc1nc(-c2ccccc2)co1

conformer	shape	energy above the lowest (kJ/mol)
1	C1-C2-O4-C5 179°; C2-O4-C5-N6 -99°; N6-C7-C8-C9 2°	0.00
2	C1-C2-O4-C5 -179°; C2-O4-C5-N6 101°; N6-C7-C8-C9 8°	0.09
3	C1-C2-O4-C5 179°; C2-O4-C5-N6 -96°; N6-C7-C8-C9 -169°	0.21

## CC(=O)Oc1nc(C#N)co1

conformer	shape	energy above the lowest (kJ/mol)
1	C1-C2-O4-C5 -178°; C2-O4-C5-N6 99°	0.00
2	C1-C2-O4-C5 -20°; C2-O4-C5-N6 -36°	13.33
3	C1-C2-O4-C5 0°; C2-O4-C5-N6 0°	15.62

## CC(=O)Oc1nc(C(=O)O)co1

conformer	shape	energy above the lowest (kJ/mol)
1	C1-C2-O4-C5 -179°; C2-O4-C5-N6 99°; N6-C7-C8-O9 -180°; C7-C8-O10-H16 0°; hydrogen bond O10-H···N6 2.15 Å	0.00
2	C1-C2-O4-C5 178°; C2-O4-C5-N6 -101°; N6-C7-C8-O9 -180°; C7-C8-O10-H16 -180°	2.81
3	C1-C2-O4-C5 -178°; C2-O4-C5-N6 100°; N6-C7-C8-O9 0°; C7-C8-O10-H16 180°	4.36

## CC(=O)Oc1nc(C(F)(F)F)co1

conformer	shape	energy above the lowest (kJ/mol)
1	C1-C2-O4-C5 -178°; C2-O4-C5-N6 99°; N6-C7-C8-F9 -178°	0.00
2	C1-C2-O4-C5 -18°; C2-O4-C5-N6 -39°; N6-C7-C8-F9 -60°	12.47
3	C1-C2-O4-C5 1°; C2-O4-C5-N6 0°; N6-C7-C8-F9 60°	14.97

## CC(=O)Oc1nc(CO)co1

conformer	shape	energy above the lowest (kJ/mol)
1	C1-C2-O4-C5 -180°; C2-O4-C5-N6 99°; N6-C7-C8-O9 57°; C7-C8-O9-H17 -52°	0.00
2	C1-C2-O4-C5 178°; C2-O4-C5-N6 -100°; N6-C7-C8-O9 -56°; C7-C8-O9-H17 50°	0.08
3	C1-C2-O4-C5 179°; C2-O4-C5-N6 -100°; N6-C7-C8-O9 58°; C7-C8-O9-H17 -50°	0.54
4	C1-C2-O4-C5 -179°; C2-O4-C5-N6 99°; N6-C7-C8-O9 178°; C7-C8-O9-H17 177°	4.08

## CC(=O)Oc1nc(Cc2ccccc2)co1

conformer	shape	energy above the lowest (kJ/mol)
1	C1-C2-O4-C5 -179°; C2-O4-C5-N6 98°; N6-C7-C8-C9 70°; C7-C8-C9-C10 110°	0.00
2	C1-C2-O4-C5 -178°; C2-O4-C5-N6 99°; N6-C7-C8-C9 67°; C7-C8-C9-C10 100°	0.09
3	C1-C2-O4-C5 178°; C2-O4-C5-N6 -102°; N6-C7-C8-C9 -71°; C7-C8-C9-C10 70°	0.10
4	C1-C2-O4-C5 179°; C2-O4-C5-N6 -99°; N6-C7-C8-C9 67°; C7-C8-C9-C10 -85°	0.96
5	C1-C2-O4-C5 177°; C2-O4-C5-N6 -94°; N6-C7-C8-C9 79°; C7-C8-C9-C10 130°	1.04